**Calculated proton affinities (gas phase, 298.15 K, ±1.9 kJ/mol)**

**N#CCNC(=O)CC#N**

ion formed          atom  proton affinity (kJ/mol)
N#CCNC(=[OH+])CC#N  O     789.1
N#CCNC(=O)CC#[NH+]  N     763.1

**O=C1CC(Br)CN1**

ion formed         atom  proton affinity (kJ/mol)
[OH+]=C1CC(Br)CN1  O     872.5

**CC(CO)ON=O**

ion formed       atom  proton affinity (kJ/mol)
CC(C[OH2+])ON=O  O     789.0

**CC(C)(CO)CC#N**

ion formed          atom  proton affinity (kJ/mol)
CC(C)(CO)CC#[NH+]   N     827.6
CC(C)(C[OH2+])CC#N  O     801.8

**Nc1ccc(O)s1**

ion formed        atom  proton affinity (kJ/mol)
[NH3+]c1ccc(O)s1  N     872.6
Nc1ccc([OH2+])s1  O     743.4

**vinyl acetate, C=COC(C)=O**

ion formed      atom  proton affinity (kJ/mol)
C=COC(C)=[OH+]  O     808.5

**C#CCC(O)CC(C)C**

ion formed           atom  proton affinity (kJ/mol)
C#CCC([OH2+])CC(C)C  O     814.8

**Clc1csc(Cl)n1**

ion formed         atom  proton affinity (kJ/mol)
Clc1csc(Cl)[nH+]1  N     858.8

**N#CC1CCN(Br)C1**

ion formed          atom  proton affinity (kJ/mol)
N#CC1CC[NH+](Br)C1  N     861.3
[NH+]#CC1CCN(Br)C1  N     804.6

**CN(C)COC(=O)O**

ion formed         atom  proton affinity (kJ/mol)
C[NH+](C)COC(=O)O  N     928.1

**C=C(OC)C1(NC)CC1**

ion formed             atom  proton affinity (kJ/mol)
C=C(OC)C1([NH2+]C)CC1  N     956.2

**CNC1Cc2snnc21**

ion formed          atom  proton affinity (kJ/mol)
C[NH2+]C1Cc2snnc21  N     907.3
CNC1Cc2sn[nH+]c21   N     887.8
CNC1Cc2s[nH+]nc21   N     873.9